**Calculated isomers of C7H11NO3 (gas phase, 298.15 K, from a machine-learned potential, ±2 kJ/mol)**

isomer,relative enthalpy (kJ/mol)
CC(=O)C/C=C(/O)CC(N)=O,23
C=C(C)/C(CC(=O)OC)=N/O,226
COC[C@@H]1C(=O)NC(=O)[C@H]1C,0
CC(=O)N[C@@H](O)/C=C/[C@@H]1CO1,180
COC(CC#N)(OC)[C@@H]1CO1,283